## Conformers (calculated, gas phase, atoms numbered as in the SMILES, hydrogens last, from a machine-learned potential, ±0.4 kJ/mol)

### CON[C@H](N)c1ccc(O[C@H](C)Oc2conn2)nc1

{"conformer": "1", "shape": "C1-O2-N3-C4 -121°; O2-N3-C4-N5 -54°; N3-C4-N5-H26 -63°; N3-C4-C6-C7 -38°; C8-C9-O10-C11 -177°", "energy_above_the_lowest_kj_per_mol": 0.0}
{"conformer": "2", "shape": "C1-O2-N3-C4 -123°; O2-N3-C4-N5 -58°; N3-C4-N5-H26 57°; N3-C4-C6-C7 -77°; C8-C9-O10-C11 173°", "energy_above_the_lowest_kj_per_mol": 2.5}
{"conformer": "3", "shape": "C1-O2-N3-C4 128°; O2-N3-C4-N5 51°; N3-C4-N5-H26 -52°; N3-C4-C6-C7 -44°; C8-C9-O10-C11 -167°", "energy_above_the_lowest_kj_per_mol": 3.6}
{"conformer": "4", "shape": "C1-O2-N3-C4 134°; O2-N3-C4-N5 -68°; N3-C4-N5-H26 -61°; N3-C4-C6-C7 -150°; C8-C9-O10-C11 -167°", "energy_above_the_lowest_kj_per_mol": 4.2}
{"conformer": "5", "shape": "C1-O2-N3-C4 -136°; O2-N3-C4-N5 70°; N3-C4-N5-H26 -57°; N3-C4-C6-C7 120°; C8-C9-O10-C11 -174°", "energy_above_the_lowest_kj_per_mol": 11.5}

### CON[C@H](N)c1ccc(O[C@@H](C)Oc2conn2)nc1

{"conformer": "1", "shape": "C1-O2-N3-C4 -120°; O2-N3-C4-N5 -54°; N3-C4-N5-H26 55°; N3-C4-C6-C7 -38°; C8-C9-O10-C11 175°", "energy_above_the_lowest_kj_per_mol": 0.0}
{"conformer": "2", "shape": "C1-O2-N3-C4 -121°; O2-N3-C4-N5 -57°; N3-C4-N5-H26 174°; N3-C4-C6-C7 89°; C8-C9-O10-C11 169°", "energy_above_the_lowest_kj_per_mol": 2.0}
{"conformer": "3", "shape": "C1-O2-N3-C4 129°; O2-N3-C4-N5 52°; N3-C4-N5-H26 66°; N3-C4-C6-C7 -45°; C8-C9-O10-C11 170°", "energy_above_the_lowest_kj_per_mol": 3.4}
{"conformer": "4", "shape": "C1-O2-N3-C4 115°; O2-N3-C4-N5 -75°; N3-C4-N5-H26 174°; N3-C4-C6-C7 57°; C8-C9-O10-C11 167°", "energy_above_the_lowest_kj_per_mol": 5.4}
{"conformer": "5", "shape": "C1-O2-N3-C4 124°; O2-N3-C4-N5 59°; N3-C4-N5-H26 -61°; N3-C4-C6-C7 -65°; C8-C9-O10-C11 168°", "energy_above_the_lowest_kj_per_mol": 7.6}

### CON[C@]12CCCC[C@@H]1CCO2

{"conformer": "1", "shape": "C1-O2-N3-C4 -112°; O2-N3-C4-C5 -51°; N3 on C4 axial; O12 on C4 equatorial; C10 on C9 equatorial", "energy_above_the_lowest_kj_per_mol": 0.0}
{"conformer": "2", "shape": "C1-O2-N3-C4 -142°; O2-N3-C4-C5 -174°; N3 on C4 axial; O12 on C4 equatorial; C10 on C9 equatorial", "energy_above_the_lowest_kj_per_mol": 2.3}
{"conformer": "3", "shape": "C1-O2-N3-C4 132°; O2-N3-C4-C5 -68°; N3 on C4 axial; O12 on C4 equatorial; C10 on C9 equatorial", "energy_above_the_lowest_kj_per_mol": 4.7}
{"conformer": "4", "shape": "C1-O2-N3-C4 141°; O2-N3-C4-C5 46°; N3 on C4 axial; O12 on C4 equatorial; C10 on C9 equatorial", "energy_above_the_lowest_kj_per_mol": 12.6}

### CON[C@H]1[C@H](O)C[C@H](N)[C@H]2C[C@H](F)[C@@]12C

{"conformer": "1", "shape": "C1-O2-N3-C4 -146°; O2-N3-C4-C5 71°; C4-C5-O6-H22 38°; C7-C8-N9-H26 60°; hydrogen bond O6-H···O2 1.96 Å", "energy_above_the_lowest_kj_per_mol": 0.0}
{"conformer": "2", "shape": "C1-O2-N3-C4 -149°; O2-N3-C4-C5 71°; C4-C5-O6-H22 39°; C7-C8-N9-H26 64°; hydrogen bond O6-H···O2 1.97 Å", "energy_above_the_lowest_kj_per_mol": 0.6}
{"conformer": "3", "shape": "C1-O2-N3-C4 134°; O2-N3-C4-C5 -75°; C4-C5-O6-H22 38°; C7-C8-N9-H26 59°", "energy_above_the_lowest_kj_per_mol": 1.7}
{"conformer": "4", "shape": "C1-O2-N3-C4 -115°; O2-N3-C4-C5 156°; C4-C5-O6-H22 48°; C7-C8-N9-H26 -58°", "energy_above_the_lowest_kj_per_mol": 3.4}
{"conformer": "5", "shape": "C1-O2-N3-C4 -143°; O2-N3-C4-C5 -49°; C4-C5-O6-H22 89°; C7-C8-N9-H26 -65°", "energy_above_the_lowest_kj_per_mol": 4.3}

### CON[C@H]1[C@H](O)C[C@H](N)[C@@H]2C[C@H](F)[C@]21C

{"conformer": "1", "shape": "C1-O2-N3-C4 -145°; O2-N3-C4-C5 62°; C4-C5-O6-H22 51°; C7-C8-N9-H26 69°; hydrogen bond O6-H···O2 2.13 Å", "energy_above_the_lowest_kj_per_mol": 0.0}
{"conformer": "2", "shape": "C1-O2-N3-C4 -133°; O2-N3-C4-C5 69°; C4-C5-O6-H22 -91°; C7-C8-N9-H26 79°; N3 on C4 axial; O6 on C5 axial; N9 on C8 axial; C11 on C10 equatorial; C12 on C14 equatorial; C15 on C14 axial; hydrogen bond O6-H···N9 2.05 Å", "energy_above_the_lowest_kj_per_mol": 3.1}
{"conformer": "3", "shape": "C1-O2-N3-C4 153°; O2-N3-C4-C5 161°; C4-C5-O6-H22 -68°; C7-C8-N9-H26 -68°", "energy_above_the_lowest_kj_per_mol": 3.8}
{"conformer": "4", "shape": "C1-O2-N3-C4 132°; O2-N3-C4-C5 -71°; C4-C5-O6-H22 49°; C7-C8-N9-H26 68°", "energy_above_the_lowest_kj_per_mol": 6.2}

### CON[C@H]1[C@H](O)C[C@H](N)[C@@H]2C[C@H](F)[C@@]21C

{"conformer": "1", "shape": "C1-O2-N3-C4 130°; O2-N3-C4-C5 -68°; C4-C5-O6-H22 26°; C7-C8-N9-H26 55°; N3 on C4 equatorial; O6 on C5 equatorial; N9 on C8 equatorial; C11 on C10 axial; C12 on C14 axial; C15 on C14 axial", "energy_above_the_lowest_kj_per_mol": 0.0}
{"conformer": "2", "shape": "C1-O2-N3-C4 106°; O2-N3-C4-C5 67°; C4-C5-O6-H22 25°; C7-C8-N9-H26 56°; N3 on C4 equatorial; O6 on C5 equatorial; N9 on C8 equatorial; C11 on C10 axial; C12 on C14 axial; C15 on C14 axial; hydrogen bond O6-H···O2 1.86 Å", "energy_above_the_lowest_kj_per_mol": 1.5}
{"conformer": "3", "shape": "C1-O2-N3-C4 121°; O2-N3-C4-C5 141°; C4-C5-O6-H22 -68°; C7-C8-N9-H26 -61°; N3 on C4 equatorial; O6 on C5 equatorial; N9 on C8 equatorial; C11 on C10 axial; C12 on C14 axial; C15 on C14 axial; hydrogen bond N3-H···O6 2.17 Å", "energy_above_the_lowest_kj_per_mol": 12.5}
{"conformer": "4", "shape": "C1-O2-N3-C4 111°; O2-N3-C4-C5 62°; C4-C5-O6-H22 45°; C7-C8-N9-H26 133°; hydrogen bond O6-H···O2 2.03 Å; hydrogen bond N9-H···O6 2.30 Å", "energy_above_the_lowest_kj_per_mol": 12.8}